**Reaction enthalpies from bond strengths, computed (isolated molecules, 298.15 K, bond dissociation enthalpies in kJ/mol, ±1.9 kJ/mol)**

CC(CS)C(=O)O + Cl (hydrogen chloride) → CCl (chloromethane) + O=C(O)CCS: ΔH 33 kJ/mol
  broken: C-C in CC(CS)C(=O)O 348, Cl-H in Cl (hydrogen chloride) 431
  formed: C-Cl in CCl (chloromethane) 350, C-H in O=C(O)CCS 396